**Calculated reaction thermochemistry (gas phase, 298.15 K, ±0.6 kcal/mol)**

| reaction | type | reaction enthalpy (kcal/mol) | Gibbs energy of reaction (kcal/mol) |
| --- | --- | --- | --- |
| CC#N + C[Si](C)(C)CCO -> C[Si](C)(C)CC(O)C#N + C | reverse of the exchange of groups with methane | -1.8 | 0.1 |
| C[Si](C)(CCl)CC(O)C#N + Cl -> C[Si](C)(C)CC(O)C#N + ClCl | reverse of the chlorination of a saturated carbon | 26.3 | 25.4 |
| C[Si](C)(C)CC(=O)C#N + [H][H] -> C[Si](C)(C)CC(O)C#N | reverse of the loss of hydrogen from the alcohol | -15.1 | -6.3 |
| CC(O)C#N + C[Si](C)(C)C -> C[Si](C)(C)CC(O)C#N + C | reverse of the exchange of groups with methane | -0.9 | 0.0 |
| C[Si](C)(C)CC(O)(Cl)C#N + Cl -> C[Si](C)(C)CC(O)C#N + ClCl | reverse of the chlorination of a saturated carbon | 29.4 | 28.1 |
| C[Si](C)(C)C=CC#N + O -> C[Si](C)(C)CC(O)C#N | reverse of the loss of water | -6.5 | 4.4 |
| C[Si](C)(C)CC(O)C(N)=O -> C[Si](C)(C)CC(O)C#N + O | reverse of the addition of water to the C≡N bond | 22.4 | 11.0 |